Computed positions (bohr), relaxed molecules. Atoms in no particular order

atom,x (bohr),y (bohr),z (bohr)
H1,-1.492,-0.294,7.432
H2,5.496,-2.591,0.124
H3,-2.058,0.124,-9.810
O4,-0.832,-0.308,-6.121
H5,-3.089,4.928,2.455
C6,-3.424,-0.690,6.826
P7,-4.059,0.567,3.655
H8,-1.152,2.490,-0.582
H9,-1.016,3.869,4.876
C10,3.632,0.793,-0.830
H11,-2.714,-0.178,-1.781
H12,-3.729,-2.722,6.848
C13,1.228,0.478,-4.784
C14,-2.959,3.824,4.185
H15,-2.967,-4.271,0.696
H16,7.092,0.364,1.087
C17,-1.437,-3.530,1.847
H18,0.440,-0.198,3.067
C19,1.601,1.931,-8.737
H20,-0.161,-7.156,2.896
C21,2.777,1.857,-6.296
H22,3.686,2.842,-0.744
C23,-0.565,0.592,-8.517
H24,1.641,-4.458,4.202
C25,-1.079,0.429,-0.678
H26,1.518,-2.391,-2.023
H27,4.546,2.689,-5.747
H28,-4.183,4.710,5.584
H29,2.281,2.853,-10.414
C30,0.095,-5.135,3.044
C31,1.351,-0.330,-2.083
H32,-4.734,0.174,8.161
C33,-1.241,-0.714,1.975
C34,5.506,-0.545,0.181

Bonds of each atom but hydrogen, with their lengths:
O4: C13 2.579, C23 2.573
C6: H1 2.063, P7 3.470, H12 2.055, H32 2.060
P7: C6 3.470, C14 3.478, C33 3.522
C10: H22 2.052, C31 2.834, C34 2.515
C13: O4 2.579, C21 2.567, C31 2.822
C14: H5 2.056, P7 3.478, H9 2.063, H28 2.059
C17: H15 2.053, C30 2.521, C33 2.826
C19: C21 2.711, C23 2.556, H29 2.031
C21: C13 2.567, C19 2.711, H27 2.031
C23: H3 2.030, O4 2.573, C19 2.556
C25: H8 2.065, H11 2.064, C31 2.908, C33 2.893
C30: C17 2.521, H20 2.043, H24 2.047
C31: C10 2.834, C13 2.822, C25 2.908, H26 2.069
C33: P7 3.522, C17 2.826, H18 2.070, C25 2.893
C34: H2 2.047, C10 2.515, H16 2.040

Double bonds: C10=C34, C17=C30
Aromatic bonds: O4:C13, O4:C23, C13:C21, C19:C21, C19:C23

C31 [C@@H]: H26, C25, C13 clockwise seen from C10
C33 [C@H]: H18, C17, P7 anticlockwise seen from C25

SMILES: C=C[C@@H](C[C@H](C=C)P(C)C)c1ccco1

Atoms in the order of the SMILES: C34, C10, C31, C25, C33, C17, C30, P7, C14, C6, C13, C21, C19, C23, O4

---

atom,x (bohr),y (bohr),z (bohr)
C1,4.942,2.901,1.655
C2,3.664,0.806,0.304
C3,-3.029,-1.620,0.990
C4,1.577,1.265,-1.036
H5,8.414,1.288,-1.767
C6,-7.545,-1.206,0.336
H7,8.540,4.012,3.070
H8,0.287,-4.308,-2.918
H9,6.914,1.781,4.961
H10,-1.451,-2.071,2.209
C11,-5.485,-1.798,1.883
C12,0.115,-0.679,-2.467
C13,-10.198,-1.420,1.321
H14,-8.635,0.033,-3.360
H15,-11.532,-0.484,0.067
C16,7.399,2.288,3.023
H17,-10.762,-3.395,1.488
H18,-5.817,-2.384,3.813
H19,11.126,2.460,-0.165
H20,10.911,-0.799,-0.958
C21,-2.567,-0.854,-1.493
H22,0.026,-0.069,-4.448
O23,1.401,-3.025,-2.286
O24,4.090,5.032,1.765
C25,-4.603,-0.268,-3.041
C26,-7.069,-0.437,-2.132
H27,0.842,3.177,-1.099
C28,9.849,0.845,-0.346
O29,8.745,0.238,2.010
H30,-10.361,-0.570,3.189
H31,-4.270,0.329,-4.969
H32,4.479,-1.062,0.403

Bonds of each atom but hydrogen, with their lengths:
C1: C2 2.801, C16 2.878, O24 2.298
C2: C1 2.801, C4 2.522, H32 2.040
C3: H10 2.044, C11 2.619, C21 2.639
C4: C2 2.522, C12 2.822, H27 2.049
C6: C11 2.643, C13 2.838, C26 2.628
C11: C3 2.619, C6 2.643, H18 2.044
C12: C4 2.822, C21 2.859, H22 2.075, O23 2.681
C13: C6 2.838, H15 2.056, H17 2.061, H30 2.059
C16: C1 2.878, H7 2.068, H9 2.061, O29 2.653
C21: C3 2.639, C12 2.859, C25 2.624
O23: H8 1.813, C12 2.681
O24: C1 2.298
C25: C21 2.624, C26 2.634, H31 2.046
C26: C6 2.628, H14 2.045, C25 2.634
C28: H5 2.068, H19 2.067, H20 2.051, O29 2.672
O29: C16 2.653, C28 2.672

Double bonds: C1=O24, C2=C4
Aromatic bonds: C3:C11, C3:C21, C6:C11, C6:C26, C21:C25, C25:C26

C12 [C@@H]: H22, O23, C21 clockwise seen from C4
C2=C4 E: C1 and C12 on opposite sides

SMILES: COCC(=O)/C=C/[C@@H](O)c1ccc(C)cc1

Atoms in the order of the SMILES: C28, O29, C16, C1, O24, C2, C4, C12, O23, C21, C3, C11, C6, C13, C26, C25